## Bonds broken and formed (computed, isolated molecules, 298.15 K, bond dissociation enthalpies in kcal/mol, ±0.5 kcal/mol)

O=CCC(=O)OCC(F)(F)F + hydrogen fluoride, F -> O=CCC(=O)F + OCC(F)(F)F: ΔH 7.8 kcal/mol
  broken: C-O in O=CCC(=O)OCC(F)(F)F 99.6, F-H in hydrogen fluoride, F 136.3
  formed: C-F in O=CCC(=O)F 120.6, O-H in OCC(F)(F)F 107.5